Bonds broken and formed (computed, gas phase, 298.15 K, bond dissociation enthalpies in kcal/mol, ±0.6 kcal/mol)

CC(C)(C)c1ccc2c(O)c[nH]c2c1 + Cl -> Oc1c[nH]c2cc(Cl)ccc12 + CC(C)C
Broken: C-C in CC(C)(C)c1ccc2c(O)c[nH]c2c1 98.5, Cl-H in Cl 103.0
Formed: C-Cl in Oc1c[nH]c2cc(Cl)ccc12 97.2, C-H in CC(C)C 96.8
ΔH = 201.5 - 194.0 = 7.5 kcal/mol